**Enthalpies of isomers of C5H8O3S, computed (gas phase, 298.15 K, ±0.4 kcal/mol)**

isomer: enthalpy above the lowest of these (kcal/mol)
O=C1O[C@@H](CO)C[C@H]1S: 0.0
CS[C@@H]1C[C@@H](O)C(=O)O1: 1.0